## Enthalpies of isomers of C10H9F3N2O2, calculated (isolated molecules, 298.15 K, from a machine-learned potential, ±0.03 eV)

| isomer | ΔH relative to the lowest isomer listed (eV) |
| --- | --- |
| NC(=O)c1cccc(C(=O)NCC(F)(F)F)c1 | 0.000 |
| NC(=O)CNC(=O)c1cccc(C(F)(F)F)c1 | 0.057 |
| CC(=O)Nc1cc(C(C)=O)cc(C(F)(F)F)n1 | 0.496 |
| Nc1ccc(CC(=O)/N=C/OC(F)(F)F)cc1 | 1.360 |
| Oc1cccc2n[nH]c(C[C@@H](O)C(F)(F)F)c12 | 1.503 |